**Enthalpies of homolysis of [O-][O+]=Cc1ccco1 (calculated, isolated molecules, 298.15 K, some bonds left out, ±0.5 kcal/mol)**

bond,radicals formed,enthalpy of homolysis (kcal/mol)
C-H,[O-][O+]=Cc1[c]cco1 + hydrogen atom ([H]),116.2
C-H,[O-][O+]=Cc1c[c]co1 + hydrogen atom ([H]),120.5
C-H,[O-][O+]=Cc1cc[c]o1 + hydrogen atom ([H]),119.7